**Electron affinities of radicals (computed, isolated molecules, 298.15 K, machine-learned potential, ±2 kJ/mol)**

| radical | anion | electron affinity (kJ/mol) |
| --- | --- | --- |
| [O]CCNC(=O)OCF | O=C(NCC[O-])OCF | 254.6 |
| O=C([N]CCO)OCF | O=C([N-]CCO)OCF | 323.5 |